Interaction energies (calculated, gas phase, molecules kept rigid in the shapes that they have in contact, zero with the same shapes far apart, ±0.4 kJ/mol):

**COC=O and ClC(Cl)Cl, C···Cl**

{"distance_angstrom": 3.16, "interaction_energy_kj_per_mol": -9.7}
{"distance_angstrom": 3.36, "interaction_energy_kj_per_mol": -20.0}
{"distance_angstrom": 3.56, "interaction_energy_kj_per_mol": -22.3}
{"distance_angstrom": 3.76, "interaction_energy_kj_per_mol": -21.0}
{"distance_angstrom": 3.96, "interaction_energy_kj_per_mol": -18.4}
{"distance_angstrom": 4.26, "interaction_energy_kj_per_mol": -14.2}
{"distance_angstrom": 4.56, "interaction_energy_kj_per_mol": -10.6}
{"distance_angstrom": 5.06, "interaction_energy_kj_per_mol": -6.4}
{"distance_angstrom": 5.56, "interaction_energy_kj_per_mol": -4.0}
{"distance_angstrom": 6.56, "interaction_energy_kj_per_mol": -1.7}
{"distance_angstrom": 7.56, "interaction_energy_kj_per_mol": -0.9}
{"distance_angstrom": 9.56, "interaction_energy_kj_per_mol": -0.3}

**O=C1CC[C@@H]1S and C1CCOC1, C···O**

{"distance_angstrom": 2.47, "interaction_energy_kj_per_mol": -16.5}
{"distance_angstrom": 2.67, "interaction_energy_kj_per_mol": -28.1}
{"distance_angstrom": 2.87, "interaction_energy_kj_per_mol": -30.8}
{"distance_angstrom": 3.07, "interaction_energy_kj_per_mol": -29.2}
{"distance_angstrom": 3.27, "interaction_energy_kj_per_mol": -26.0}
{"distance_angstrom": 3.57, "interaction_energy_kj_per_mol": -20.6}
{"distance_angstrom": 3.87, "interaction_energy_kj_per_mol": -15.8}
{"distance_angstrom": 4.37, "interaction_energy_kj_per_mol": -10.1}
{"distance_angstrom": 4.87, "interaction_energy_kj_per_mol": -6.6}
{"distance_angstrom": 5.87, "interaction_energy_kj_per_mol": -3.0}
{"distance_angstrom": 6.87, "interaction_energy_kj_per_mol": -1.6}
{"distance_angstrom": 8.87, "interaction_energy_kj_per_mol": -0.6}

**C=C(C)[C@@H]1CS1 and CNC, S···N**

{"distance_angstrom": 3.09, "interaction_energy_kj_per_mol": -11.1}
{"distance_angstrom": 3.29, "interaction_energy_kj_per_mol": -19.2}
{"distance_angstrom": 3.49, "interaction_energy_kj_per_mol": -21.2}
{"distance_angstrom": 3.69, "interaction_energy_kj_per_mol": -20.1}
{"distance_angstrom": 3.89, "interaction_energy_kj_per_mol": -17.8}
{"distance_angstrom": 4.19, "interaction_energy_kj_per_mol": -13.8}
{"distance_angstrom": 4.49, "interaction_energy_kj_per_mol": -10.3}
{"distance_angstrom": 4.99, "interaction_energy_kj_per_mol": -6.1}
{"distance_angstrom": 5.49, "interaction_energy_kj_per_mol": -3.8}
{"distance_angstrom": 6.49, "interaction_energy_kj_per_mol": -1.5}
{"distance_angstrom": 7.49, "interaction_energy_kj_per_mol": -0.8}
{"distance_angstrom": 9.49, "interaction_energy_kj_per_mol": -0.2}

**C[S@@](=O)CCN and C=C, C···C**

{"distance_angstrom": 3.14, "interaction_energy_kj_per_mol": -10.3}
{"distance_angstrom": 3.34, "interaction_energy_kj_per_mol": -16.0}
{"distance_angstrom": 3.54, "interaction_energy_kj_per_mol": -17.3}
{"distance_angstrom": 3.74, "interaction_energy_kj_per_mol": -16.5}
{"distance_angstrom": 3.94, "interaction_energy_kj_per_mol": -14.8}
{"distance_angstrom": 4.24, "interaction_energy_kj_per_mol": -11.7}
{"distance_angstrom": 4.54, "interaction_energy_kj_per_mol": -8.9}
{"distance_angstrom": 5.04, "interaction_energy_kj_per_mol": -5.5}
{"distance_angstrom": 5.54, "interaction_energy_kj_per_mol": -3.4}
{"distance_angstrom": 6.54, "interaction_energy_kj_per_mol": -1.3}
{"distance_angstrom": 7.54, "interaction_energy_kj_per_mol": -0.6}
{"distance_angstrom": 9.54, "interaction_energy_kj_per_mol": -0.2}